Isomers (computed, gas phase, 298.15 K)

C6H10N2O3 (±0.009 eV):

| isomer | relative enthalpy (eV) |
| --- | --- |
| CC(=O)NC/C=C\C[N+](=O)[O-] | 0.000 |
| CC(=O)NC/C=C/C[N+](=O)[O-] | 0.006 |

C6H9N (±0.007 eV):

| isomer | relative enthalpy (eV) |
| --- | --- |
| C#C/C=C\CCN | 0.000 |
| C#C/C=C/CCN | 0.020 |

C8H13NO (±0.009 eV):

| isomer | relative enthalpy (eV) |
| --- | --- |
| C#CC/C=C/[C@@H](O)N(C)C | 0.000 |
| C#CC/C=C\[C@@H](O)N(C)C | 0.074 |

C8H11N3O (±0.01 eV):

| isomer | relative enthalpy (eV) |
| --- | --- |
| CN1[C@@H]2[C@@H](C#N)[C@@H]2C[C@H]1C(N)=O | 0.000 |
| CN1[C@@H]2[C@H](C#N)[C@@H]2C[C@H]1C(N)=O | 0.051 |
| CN1[C@@H]2[C@H](C#N)[C@@H]2C[C@@H]1C(N)=O | 0.106 |
| CN1[C@@H]2[C@@H](C#N)[C@@H]2C[C@@H]1C(N)=O | 0.115 |

C13H19F3O2S (±0.04 eV):

| isomer | relative enthalpy (eV) |
| --- | --- |
| FC(F)(F)O[C@@H]1CC[C@@H]2CSC[C@@H]3OCC[C@]23CC1 | 0.000 |
| C=C(CCO)C(=O)[C@@]1(C(F)F)CCC[C@](F)(SC)C1 | 0.893 |
| FC(F)(F)[C@@H]1CC[C@@H]2CC[C@]2(CC[C@@H]2CCSO2)O1 | 1.271 |

C8H6F4O (±0.02 eV):

| isomer | relative enthalpy (eV) |
| --- | --- |
| Fc1cccc(COC(F)(F)F)c1 | 0.000 |
| FCOc1cccc(C(F)(F)F)c1 | 0.145 |

C10H12BrN (±0.02 eV):

| isomer | relative enthalpy (eV) |
| --- | --- |
| Br[C@@H]1CCN(c2ccccc2)C1 | 0.000 |
| BrC/C=N/CCc1ccccc1 | 0.332 |
| C=C(C)C[C@@H](Br)c1ccncc1 | 0.392 |
| CN(C)/C=C/c1cccc(Br)c1 | 0.616 |
| Brc1cccc(NCC2CC2)c1 | 0.826 |
| BrN1CC[C@@H](c2ccccc2)C1 | 0.831 |

C2H3BrFNO2 (±0.014 eV):

| isomer | relative enthalpy (eV) |
| --- | --- |
| O=C(O)N(Br)CF | 0.000 |
| O=[N+]([O-])C[C@@H](F)Br | 2.484 |
| O=[N+]([O-])[C@@H](F)CBr | 2.518 |
| O=[N+]([O-])[C@@H](Br)CF | 2.656 |